# Calculated bond dissociation enthalpies of C=C(C)C1CCC(Br)CC1 (isolated molecules, 298.15 K, ±0.5 kcal/mol)

| bond | radicals formed | bond dissociation enthalpy (kcal/mol) |
| --- | --- | --- |
| C-Br | C=C(C)C1CC[CH]CC1 + [Br] | 72.3 |
| C-H | C=C(C)[C]1CCC(Br)CC1 + [H] | 86.1 |
| C-H | [CH2]C(=C)C1CCC(Br)CC1 + [H] | 88.2 |
| C-H | C=C(C)C1C[CH]C(Br)CC1 + [H] | 95.9 |
| C-C | C=[C]C + BrC1CC[CH]CC1 | 97.1 |
| C-H | C=C(C)C1CC[C](Br)CC1 + [H] | 97.6 |
| C-C | C=[C]C1CCC(Br)CC1 + [CH3] | 98.7 |
| C-H | C=C(C)C1[CH]CC(Br)CC1 + [H] | 99.1 |
| C-H | [CH]=C(C)C1CCC(Br)CC1 + [H] | 111.8 |